**Computed proton affinities of CC(C)C1CCC(C#N)C1 (gas phase, 298.15 K, from a machine-learned potential, ±0.5 kcal/mol)**

ion formed: atom, proton affinity (kcal/mol)
CC(C)C1CCC(C#[NH+])C1: N, 196.3